Calculated bond strengths (gas phase, 298.15 K, from a machine-learned potential, ±0.5 kcal/mol)

Sc1coc(S)n1:

bond: radicals formed, bond dissociation enthalpy (kcal/mol)
C-S: [SH] + Sc1n[c]co1, 93.4
C-S: Sc1co[c]n1 + [SH], 93.7
S-H: [S]c1coc(S)n1 + [H], 78.4
C-H: Sc1[c]oc(S)n1 + [H], 121.0
S-H: [S]c1nc(S)co1 + [H], 78.9

CS(=O)C1CCCC1:

C-S: [CH3] + O=[S]C1CCCC1, 54.6
C-S: C[S]=O + [CH]1CCCC1, 52.8
C-H: [CH2]S(=O)C1CCCC1 + [H], 100.7
C-H: CS(=O)[C]1CCCC1 + [H], 96.3
C-H: CS(=O)C1[CH]CCC1 + [H], 95.5
C-H: CS(=O)C1C[CH]CC1 + [H], 97.8

COCNC[N+](=O)[O-]:

C-O: [CH3] + [O]CNC[N+](=O)[O-], 84.7
C-O: C[O] + [CH2]NC[N+](=O)[O-], 84.6
C-N: [CH2]OC + [NH]C[N+](=O)[O-], 87.0
C-N: COC[NH] + [CH2][N+](=O)[O-], 88.9
C-H: [CH2]OCNC[N+](=O)[O-] + [H], 97.9
C-H: CO[CH]NC[N+](=O)[O-] + [H], 95.5
N-H: COC[N]C[N+](=O)[O-] + [H], 103.7
C-H: COCN[CH][N+](=O)[O-] + [H], 86.6
C-N: [CH2]NCOC + O=[N+][O-], 59.3

C1CC2CCSC2CO1:

C-H: [CH]1CC2CCSC2CO1 + [H], 96.2
C-H: [CH]1COCC2SCCC12 + [H], 99.3
C-H: C1C[C]2CCSC2CO1 + [H], 96.4
C-H: [CH]1CSC2COCCC12 + [H], 97.7
C-H: [CH]1CC2CCOCC2S1 + [H], 91.1
C-H: C1CC2CCS[C]2CO1 + [H], 91.5
C-H: [CH]1OCCC2CCSC12 + [H], 94.6

CC(O)=CCC#N:

C-C: [CH3] + N#CCC=[C]O, 103.2
C-O: C[C]=CCC#N + [OH], 109.4
C-C: [CH]=C(C)O + [CH2]C#N, 95.0
C-C: [CH2]C=C(C)O + [C]#N, 103.9
C-H: [CH2]C(O)=CCC#N + [H], 89.3
O-H: CC([O])=CCC#N + [H], 82.8
C-H: CC(O)=[C]CC#N + [H], 112.7
C-H: CC(O)=C[CH]C#N + [H], 76.7

CSc1cscc1Br:

C-S: [CH3] + [S]c1cscc1Br, 66.4
C-S: C[S] + Brc1[c]csc1, 90.1
C-Br: CSc1[c]csc1 + [Br], 84.1
C-H: [CH2]Sc1cscc1Br + [H], 95.3
C-H: CSc1[c]scc1Br + [H], 117.5
C-H: CSc1cs[c]c1Br + [H], 118.5

O=C(O)c1nccs1:

C-O: O=[C]c1nccs1 + [OH], 110.4
C-C: O=[C]O + [c]1nccs1, 104.4
O-H: [O]C(=O)c1nccs1 + [H], 112.7
C-H: O=C(O)c1n[c]cs1 + [H], 115.5
C-H: O=C(O)c1nc[c]s1 + [H], 119.0

CC(F)CCC(C)(C)C:

C-C: [CH3] + CC(C)(C)CC[CH]F, 92.5
C-F: C[CH]CCC(C)(C)C + [F], 115.5
C-C: C[CH]F + [CH2]CC(C)(C)C, 90.6
C-C: [CH2]C(C)F + [CH2]C(C)(C)C, 90.3
C-C: [CH2]CC(C)F + C[C](C)C, 86.0
C-C: C[C](C)CCC(C)F + [CH3], 87.0
C-H: [CH2]C(F)CCC(C)(C)C + [H], 103.1
C-H: C[C](F)CCC(C)(C)C + [H], 98.4
C-H: CC(F)[CH]CC(C)(C)C + [H], 99.3
C-H: CC(F)C[CH]C(C)(C)C + [H], 99.6
C-H: [CH2]C(C)(C)CCC(C)F + [H], 101.9